Geometry (computed, isolated molecules, Å, at the energy minimum)

16
C4H9NO2
H 2.005 -0.393 0.561
H -2.291 0.304 -0.609
C -0.320 -0.475 -0.604
H 1.796 1.043 -0.436
H 1.393 0.928 2.602
O 0.067 0.304 0.415
N -2.342 -1.497 -1.662
H 2.778 1.656 1.783
H 1.171 2.368 1.603
C 1.482 0.559 0.488
H -2.085 -1.119 0.374
C -1.823 -0.680 -0.589
H -1.887 -2.400 -1.650
H -2.094 -1.084 -2.551
C 1.717 1.431 1.693
O 0.433 -0.945 -1.418
SMILES: CCOC(=O)CN

20
C6H10O4
C 0.978 1.806 -1.103
O 0.953 0.684 -1.860
H 2.466 2.664 -2.366
H 3.066 1.987 -0.857
C -0.168 -0.145 -1.621
H -1.664 -1.706 3.323
C -1.599 -1.173 2.375
C -1.244 -2.142 1.273
O -1.199 -1.471 -0.004
H -0.838 -0.402 2.463
C 2.255 2.558 -1.305
H -0.281 -2.613 1.453
C -0.063 -0.816 -0.268
H -0.159 -0.904 -2.398
H -1.097 0.417 -1.668
H -2.560 -0.702 2.176
O 0.076 2.120 -0.373
H -2.006 -2.906 1.147
H 2.182 3.528 -0.829
O 0.903 -0.783 0.443
SMILES: CCOC(=O)COC(C)=O

25
C10H12O3
C 0.760 -0.495 2.218
H -1.409 -2.907 -2.115
C -0.613 1.246 0.525
H -1.225 0.606 1.144
H 1.505 3.573 -1.720
H 1.482 -0.972 2.878
H -0.972 3.608 -1.892
H -2.310 2.111 -0.446
H -0.256 -3.628 0.004
C -0.483 2.945 -1.193
O 1.489 0.434 1.458
C 0.776 1.233 0.609
C 1.537 2.073 -0.202
C 0.908 2.924 -1.096
H -1.825 -1.860 -0.754
H 2.613 2.038 -0.116
H -0.005 -0.018 2.831
C 0.101 -2.801 -0.605
O 0.713 -1.818 0.257
H 0.913 -3.139 -1.241
C -1.016 -2.177 -1.408
C -1.231 2.107 -0.382
H -0.651 -1.315 -1.963
C 0.085 -1.588 1.406
O -0.886 -2.181 1.803
SMILES: CCOC(=O)COc1ccccc1

24
C10H11FO2
H 2.109 -0.441 1.195
F 1.402 3.955 1.716
H 0.512 -2.602 -2.765
C 1.407 0.369 1.340
H 0.691 -0.108 -2.846
C 0.958 2.691 1.616
O 0.061 -1.878 -0.948
C -0.852 1.142 1.598
C -0.463 -1.325 1.276
H -1.053 0.021 -2.559
O -2.087 -1.369 -0.501
H -1.301 -1.504 1.945
H -0.454 -0.696 -4.057
C -0.950 -1.533 -0.137
C -0.402 2.453 1.697
C -0.269 -0.599 -2.988
C -0.266 -1.968 -2.348
H -1.231 -2.457 -2.452
H 0.334 -2.034 1.492
H 2.929 1.906 1.380
H -1.913 0.935 1.650
C 0.045 0.089 1.424
H -1.084 3.279 1.835
C 1.876 1.674 1.438
SMILES: CCOC(=O)Cc1ccc(F)cc1

23
C9H11NO2
C 0.481 0.430 -1.373
H 0.945 -0.162 3.374
N -1.795 0.240 -3.011
H 0.855 -1.905 3.041
C -1.443 1.390 -2.430
H 2.195 1.477 -0.622
C -0.330 1.535 -1.611
C -1.014 -0.816 -2.771
H -2.083 2.238 -2.632
H -0.102 2.493 -1.164
O 0.948 1.470 1.626
C -0.982 -0.829 2.660
H 0.709 -1.667 -1.810
H -1.309 -1.743 -3.246
H 2.362 -0.295 -0.650
C 1.680 0.532 -0.466
C 0.120 -0.773 -1.968
C 0.524 -0.922 2.719
H -1.399 -1.011 3.650
O 1.097 -0.767 1.404
H -1.384 -1.572 1.974
C 1.216 0.496 0.971
H -1.291 0.161 2.334
SMILES: CCOC(=O)Cc1ccncc1

23
C5H12BNO4
H 0.901 1.991 -2.079
O 0.628 0.052 1.890
O 1.082 -1.654 -1.165
C -0.735 -0.104 -1.506
H 1.663 0.812 -0.992
C 0.033 -2.375 1.207
B 0.730 -1.277 2.120
H 1.180 2.395 -0.369
N -0.395 1.059 -0.678
H -1.138 2.933 -0.151
O -0.734 -1.719 0.171
O 1.441 -1.732 3.188
H -0.421 0.020 -2.547
H -0.688 -2.962 1.772
C -0.021 -1.271 -0.870
H -1.528 2.456 -1.814
C -1.416 2.092 -0.784
H 0.755 -3.058 0.763
H -1.809 -0.269 -1.459
H 0.113 0.326 1.108
H 1.821 -1.010 3.692
C 0.911 1.594 -1.055
H -2.371 1.701 -0.442
SMILES: CN(C)CC(=O)OCB(O)O